## Conformers, calculated (isolated molecules, atoms numbered as in the SMILES, hydrogens last, ±0.1 kcal/mol)

### C=Cc1[nH]nnc1C(=O)OC(=O)O

conformer,shape,ΔE (kcal/mol)
1,C1-C2-C3-N4 -16°; N6-C7-C8-O9 2°; C7-C8-O10-C11 -179°; C8-O10-C11-O12 -180°; O10-C11-O13-H18 -1°; hydrogen bond O13-H···O9 1.66 Å,0.00
2,C1-C2-C3-N4 -1°; N6-C7-C8-O9 -180°; C7-C8-O10-C11 -180°; C8-O10-C11-O12 -180°; O10-C11-O13-H18 0°; hydrogen bond O13-H···O9 1.66 Å,0.48
3,C1-C2-C3-N4 162°; N6-C7-C8-O9 3°; C7-C8-O10-C11 180°; C8-O10-C11-O12 -177°; O10-C11-O13-H18 -2°; hydrogen bond O13-H···O9 1.65 Å,2.22
4,C1-C2-C3-N4 -6°; N6-C7-C8-O9 -176°; C7-C8-O10-C11 -156°; C8-O10-C11-O12 34°; O10-C11-O13-H18 -175°,2.30
5,C1-C2-C3-N4 -2°; N6-C7-C8-O9 178°; C7-C8-O10-C11 178°; C8-O10-C11-O12 102°; O10-C11-O13-H18 -179°,2.79

### C=Cc1c(C#Cc2cncnn2)cc2nnoc2c1S

conformer,shape,ΔE (kcal/mol)
1,C1-C2-C3-C4 46°; C18-C19-S20-H27 9°,0.00
2,C1-C2-C3-C4 44°; C18-C19-S20-H27 10°,0.64
3,C1-C2-C3-C4 -128°; C18-C19-S20-H27 -172°,1.33
4,C1-C2-C3-C4 -127°; C18-C19-S20-H27 -172°,1.81